**Bonds broken and formed, calculated (gas phase, 298.15 K, bond dissociation enthalpies in kcal/mol, ±0.6 kcal/mol)**

CSc1cccc(C(=O)C[N+](=O)[O-])c1 + O (water) -> O=C(O)C[N+](=O)[O-] + CSc1ccccc1 (methylthiobenzene)
Broken: C-C in CSc1cccc(C(=O)C[N+](=O)[O-])c1 99.7, O-H in O (water) 118.6
Formed: C-O in O=C(O)C[N+](=O)[O-] 108.9, C-H in CSc1ccccc1 (methylthiobenzene) 111.5
ΔH = 218.3 - 220.4 = -2.1 kcal/mol

Cc1cccc(C(=O)CBr)c1 + ClCl (chlorine) -> Cl (hydrogen chloride) + O=C(CBr)c1cccc(CCl)c1
Broken: H-C in Cc1cccc(C(=O)CBr)c1 89.9, Cl-Cl in ClCl (chlorine) 57.8
Formed: H-Cl in Cl (hydrogen chloride) 103.0, C-Cl in O=C(CBr)c1cccc(CCl)c1 71.6
ΔH = 147.7 - 174.6 = -26.9 kcal/mol